**Bond dissociation enthalpies, computed (isolated molecules, 298.15 K, machine-learned potential, ±0.5 kcal/mol)**

**COc1cccc(C=CCN(C)C)c1**

bond	radicals formed	bond dissociation enthalpy (kcal/mol)
C-C	COc1c[c]ccc1 + [CH]=CCN(C)C	116.9
C-H	COc1cc[c]c(C=CCN(C)C)c1 + hydrogen atom ([H])	113.9
C-H	COc1[c]ccc(C=CCN(C)C)c1 + hydrogen atom ([H])	113.2
C-H	COc1c[c]cc(C=CCN(C)C)c1 + hydrogen atom ([H])	112.5
C-H	COc1[c]c(C=CCN(C)C)ccc1 + hydrogen atom ([H])	112.1
C-H	COc1cccc(C=[C]CN(C)C)c1 + hydrogen atom ([H])	109.2
C-H	COc1cccc([C]=CCN(C)C)c1 + hydrogen atom ([H])	104.2
C-O	methoxy radical (C[O]) + CN(C)CC=Cc1c[c]ccc1	101.8
C-H	[CH2]Oc1cccc(C=CCN(C)C)c1 + hydrogen atom ([H])	97.6
C-C	[CH]=Cc1cccc(OC)c1 + [CH2]N(C)C	93.1
C-H	[CH2]N(C)CC=Cc1cccc(OC)c1 + hydrogen atom ([H])	92.9
C-N	C[N]CC=Cc1cccc(OC)c1 + methyl radical ([CH3])	79.8
C-H	COc1cccc(C=C[CH]N(C)C)c1 + hydrogen atom ([H])	74.6
C-O	methyl radical ([CH3]) + CN(C)CC=Cc1cccc([O])c1	65.4
C-N	[CH2]C=Cc1cccc(OC)c1 + C[N]C	60.9

**CCc1ccc(C(N)=O)o1**

bond	radicals formed	bond dissociation enthalpy (kcal/mol)
C-H	CCc1c[c]c(C(N)=O)o1 + hydrogen atom ([H])	121.1
C-H	CCc1[c]cc(C(N)=O)o1 + hydrogen atom ([H])	120.0
N-H	CCc1ccc(C([NH])=O)o1 + hydrogen atom ([H])	112.6
C-C	ethyl radical ([CH2]C) + NC(=O)c1cc[c]o1	112.0
C-C	CCc1cc[c]o1 + N[C]=O	110.2
C-H	[CH2]Cc1ccc(C(N)=O)o1 + hydrogen atom ([H])	102.2
C-N	CCc1ccc([C]=O)o1 + amino radical ([NH2])	99.8
C-H	C[CH]c1ccc(C(N)=O)o1 + hydrogen atom ([H])	83.6
C-C	methyl radical ([CH3]) + [CH2]c1ccc(C(N)=O)o1	73.9

**CC(=O)NCC(F)C(=O)NCF**

bond	radicals formed	bond dissociation enthalpy (kcal/mol)
N-H	CC(=O)NCC(F)C(=O)[N]CF + hydrogen atom ([H])	110.0
N-H	CC(=O)[N]CC(F)C(=O)NCF + hydrogen atom ([H])	108.5
C-F	[CH2]NC(=O)C(F)CNC(C)=O + fluorine atom ([F])	108.5
C-F	CC(=O)NC[CH]C(=O)NCF + fluorine atom ([F])	107.5
C-N	CC(=O)NCC(F)C([NH])=O + [CH2]F	102.6
C-N	CC(=O)NCC(F)[C]=O + [NH]CF	99.3
C-H	CC(=O)NCC(F)C(=O)N[CH]F + hydrogen atom ([H])	99.2
C-H	[CH2]C(=O)NCC(F)C(=O)NCF + hydrogen atom ([H])	98.5
C-N	acetyl radical (C[C]=O) + [NH]CC(F)C(=O)NCF	97.4
C-N	CC([NH])=O + [CH2]C(F)C(=O)NCF	97.1
C-H	CC(=O)NC[C](F)C(=O)NCF + hydrogen atom ([H])	94.2
C-H	CC(=O)N[CH]C(F)C(=O)NCF + hydrogen atom ([H])	93.3
C-C	CC(=O)NC[CH]F + O=[C]NCF	90.2
C-C	methyl radical ([CH3]) + O=[C]NCC(F)C(=O)NCF	89.3
C-C	[CH2]NC(C)=O + O=C([CH]F)NCF	81.4

**CC(=O)OC1CCCC(N)C1**

bond	radicals formed	bond dissociation enthalpy (kcal/mol)
C-H	CC(=O)OC1[CH]C(N)CCC1 + hydrogen atom ([H])	101.2
N-H	CC(=O)OC1CCCC([NH])C1 + hydrogen atom ([H])	100.7
C-O	acetyl radical (C[C]=O) + NC1CCCC([O])C1	100.7
C-H	CC(=O)OC1[CH]CCC(N)C1 + hydrogen atom ([H])	100.6
C-H	CC(=O)OC1CC[CH]C(N)C1 + hydrogen atom ([H])	100.0
C-H	CC(=O)O[C]1CCCC(N)C1 + hydrogen atom ([H])	99.4
C-H	CC(=O)OC1C[CH]CC(N)C1 + hydrogen atom ([H])	99.2
C-H	[CH2]C(=O)OC1CCCC(N)C1 + hydrogen atom ([H])	98.7
C-C	methyl radical ([CH3]) + NC1CCCC(O[C]=O)C1	93.7
C-H	CC(=O)OC1CCC[C](N)C1 + hydrogen atom ([H])	91.0
C-O	CC([O])=O + NC1C[CH]CCC1	90.7
C-N	CC(=O)OC1C[CH]CCC1 + amino radical ([NH2])	86.5